## Conformers (computed, gas phase, atoms numbered as in the SMILES, hydrogens last, machine-learned potential, ±0.4 kJ/mol)

### C=Cc1cccc(S(=O)(=O)NCC(C)C)c1

| conformer | shape | ΔE (kJ/mol) |
| --- | --- | --- |
| 1 | C1-C2-C3-C4 170°; C6-C7-S8-O9 26°; C7-S8-N11-C12 -62°; S8-N11-C12-C13 -160°; N11-C12-C13-C14 -174° | 0.0 |
| 2 | C1-C2-C3-C4 -175°; C6-C7-S8-O9 24°; C7-S8-N11-C12 62°; S8-N11-C12-C13 161°; N11-C12-C13-C14 -63° | 0.3 |
| 3 | C1-C2-C3-C4 8°; C6-C7-S8-O9 -154°; C7-S8-N11-C12 -61°; S8-N11-C12-C13 -164°; N11-C12-C13-C14 -60° | 1.1 |
| 4 | C1-C2-C3-C4 171°; C6-C7-S8-O9 -156°; C7-S8-N11-C12 -61°; S8-N11-C12-C13 -157°; N11-C12-C13-C14 65° | 1.6 |
| 5 | C1-C2-C3-C4 13°; C6-C7-S8-O9 28°; C7-S8-N11-C12 -61°; S8-N11-C12-C13 -157°; N11-C12-C13-C14 66° | 1.9 |

### C=Cc1cccc(S(=O)(=O)NCC=O)c1

| conformer | shape | ΔE (kJ/mol) |
| --- | --- | --- |
| 1 | C1-C2-C3-C4 174°; C6-C7-S8-O9 -168°; C7-S8-N11-C12 60°; S8-N11-C12-C13 -104°; N11-C12-C13-O14 -6° | 0.0 |
| 2 | C1-C2-C3-C4 154°; C6-C7-S8-O9 -6°; C7-S8-N11-C12 56°; S8-N11-C12-C13 -115°; N11-C12-C13-O14 -2° | 0.7 |
| 3 | C1-C2-C3-C4 -1°; C6-C7-S8-O9 9°; C7-S8-N11-C12 58°; S8-N11-C12-C13 -113°; N11-C12-C13-O14 -3° | 1.2 |
| 4 | C1-C2-C3-C4 -3°; C6-C7-S8-O9 -144°; C7-S8-N11-C12 -89°; S8-N11-C12-C13 -150°; N11-C12-C13-O14 5° | 4.1 |
| 5 | C1-C2-C3-C4 9°; C6-C7-S8-O9 35°; C7-S8-N11-C12 -89°; S8-N11-C12-C13 -152°; N11-C12-C13-O14 5° | 4.3 |

### C=Cc1cccc(S(=O)(=O)NCCO)c1

| conformer | shape | ΔE (kJ/mol) |
| --- | --- | --- |
| 1 | C1-C2-C3-C4 170°; C6-C7-S8-O9 -161°; C7-S8-N11-C12 -55°; S8-N11-C12-C13 -78°; N11-C12-C13-O14 82°; hydrogen bond O14-H···O10 1.90 Å | 0.0 |
| 2 | C1-C2-C3-C4 -174°; C6-C7-S8-O9 21°; C7-S8-N11-C12 63°; S8-N11-C12-C13 174°; N11-C12-C13-O14 61° | 1.6 |
| 3 | C1-C2-C3-C4 -177°; C6-C7-S8-O9 -169°; C7-S8-N11-C12 52°; S8-N11-C12-C13 56°; N11-C12-C13-O14 53°; hydrogen bond O14-H···O9 2.24 Å | 4.0 |
| 4 | C1-C2-C3-C4 180°; C6-C7-S8-O9 166°; C7-S8-N11-C12 -75°; S8-N11-C12-C13 -83°; N11-C12-C13-O14 81°; hydrogen bond O14-H···O9 1.91 Å | 4.6 |
| 5 | C1-C2-C3-C4 168°; C6-C7-S8-O9 4°; C7-S8-N11-C12 87°; S8-N11-C12-C13 85°; N11-C12-C13-O14 59° | 5.5 |

### C=Cc1cccc(S(=O)(=O)NCF)c1

| conformer | shape | ΔE (kJ/mol) |
| --- | --- | --- |
| 1 | C1-C2-C3-C4 -162°; C6-C7-S8-O9 -156°; C7-S8-N11-C12 77°; S8-N11-C12-F13 -79° | 0.0 |
| 2 | C1-C2-C3-C4 -165°; C6-C7-S8-O9 23°; C7-S8-N11-C12 75°; S8-N11-C12-F13 -79° | 0.1 |
| 3 | C1-C2-C3-C4 -10°; C6-C7-S8-O9 -158°; C7-S8-N11-C12 76°; S8-N11-C12-F13 -79° | 0.3 |
| 4 | C1-C2-C3-C4 16°; C6-C7-S8-O9 22°; C7-S8-N11-C12 75°; S8-N11-C12-F13 -79° | 0.5 |